A distorted molecule: calculated positions (Å), relaxed positions (Å), forces (eV/Å, ±0.009) and work on the way back, half of force times distance (eV); atoms in the order of the SMILES, hydrogens last

CC(=O)NCOCOCN(C)C

atom x y z x0 y0 z0 Fx Fy Fz work
C1 -0.10 -1.61 -2.52 -0.10 -1.61 -2.52 0.02 -0.02 -0.03 0.00
C2 0.77 -2.10 -1.38 0.77 -2.10 -1.38 0.04 -0.01 0.01 0.00
O3 1.71 -2.85 -1.57 1.71 -2.85 -1.57 -0.03 0.01 0.01 0.00
N4 0.39 -1.66 -0.15 0.39 -1.66 -0.15 -0.03 0.00 0.01 0.00
C5 1.18 -1.95 1.01 1.18 -1.95 1.01 -0.01 0.01 -0.02 0.00
O6 1.96 -0.83 1.44 1.96 -0.83 1.44 -0.10 0.08 0.07 0.00
C7 1.30 -0.04 2.38 1.30 -0.04 2.38 0.33 0.20 -0.35 0.00
O8 0.08 0.47 1.91 0.08 0.47 1.91 -1.80 -0.99 1.85 0.00
C9 0.03 1.42 0.94 0.21 1.38 0.84 7.95 -1.83 -4.11 0.96
N10 -0.89 1.17 -0.07 -0.89 1.17 -0.07 -2.18 0.02 0.35 0.00
C11 -2.15 1.52 0.56 -2.15 1.52 0.56 -1.07 -0.09 -0.57 0.00
C12 -0.69 1.95 -1.28 -0.69 1.95 -1.28 0.26 0.09 0.21 0.00
H13 -0.72 -2.45 -2.86 -0.72 -2.45 -2.86 -0.01 -0.01 0.00 0.00
H14 -0.75 -0.79 -2.23 -0.75 -0.79 -2.23 -0.02 0.02 0.01 0.00
H15 0.54 -1.32 -3.34 0.54 -1.32 -3.34 -0.01 0.00 0.02 0.00
H16 -0.30 -0.92 -0.09 -0.30 -0.92 -0.09 0.06 -0.01 0.00 0.00
H17 1.88 -2.73 0.74 1.88 -2.73 0.74 0.00 0.00 0.00 0.00
H18 0.54 -2.27 1.83 0.54 -2.27 1.83 -0.01 0.00 0.01 0.00
H19 1.04 -0.62 3.27 1.04 -0.62 3.27 -0.07 0.04 -0.07 0.00
H20 2.00 0.76 2.63 2.00 0.76 2.63 -0.04 0.01 -0.02 0.00
H21 1.14 1.19 0.30 1.14 1.19 0.30 -2.39 0.90 1.44 0.00
H22 0.22 2.41 1.23 0.22 2.41 1.23 -0.74 1.69 1.01 0.00
H23 -2.28 0.94 1.47 -2.28 0.94 1.47 -0.01 -0.03 0.00 0.00
H24 -2.97 1.30 -0.12 -2.97 1.30 -0.12 -0.17 0.02 0.08 0.00
H25 -2.20 2.59 0.82 -2.20 2.59 0.82 0.01 -0.01 -0.03 0.00
H26 -0.63 3.03 -1.07 -0.63 3.03 -1.07 0.00 -0.04 0.00 0.00
H27 0.24 1.65 -1.77 0.24 1.65 -1.77 0.02 -0.01 0.07 0.00
H28 -1.51 1.78 -1.97 -1.51 1.78 -1.97 -0.03 -0.04 0.08 0.00

Sum of the work: 0.96 eV. Energy above the relaxed shape: 1.15 eV